# Enthalpies of isomers of C11H11N7O4S (calculated, isolated molecules, 298.15 K, machine-learned potential, ±4 kJ/mol)

isomer                                                 enthalpy above the lowest of these (kJ/mol)
COC(=O)c1cnc(S(=O)(=O)Nc2cnn[nH]2)c2c(C)n[nH]c12       0.0
CC(=O)N/C(=N\[C@@H]1CCOC1)c1nc([N+](=O)[O-])nc2snnc12  278.4
C#Cc1nnc(S(=O)(=O)c2nnn[nH]2)c(C(=O)OC(C)(C)C)n1       376.9